# Isomers of C14H21N3O2 (computed, gas phase, 298.15 K, ±0.3 kcal/mol)

isomer	relative enthalpy (kcal/mol)
CCc1cnc2c(n1)[C@@](C)([C@@H](C)[N+](=O)[O-])CCCC2	0.0
CCc1cnc2c(n1)[C@@](C)([C@H](C)[N+](=O)[O-])CCCC2	0.6